Conformers of C[Si](C)(C)CS(=O)(=O)c1cnnc2nnn(C#N)c12, calculated (isolated molecules, atoms numbered as in the SMILES, hydrogens last, ±0.4 kJ/mol)

conformer: shape | energy above the lowest (kJ/mol)
1: C1-Si2-C5-S6 -165°; Si2-C5-S6-O7 -61°; C5-S6-C9-C10 111° | 0.00
2: C1-Si2-C5-S6 -168°; Si2-C5-S6-O7 65°; C5-S6-C9-C10 114° | 6.79
3: C1-Si2-C5-S6 71°; Si2-C5-S6-O7 -37°; C5-S6-C9-C10 -115° | 9.37
4: C1-Si2-C5-S6 61°; Si2-C5-S6-O7 -67°; C5-S6-C9-C10 0° | 14.97